# Isomers, computed (gas phase, 298.15 K)

## C11H11NO3 (±1 kJ/mol)

isomer	enthalpy above the lowest of these (kJ/mol)
NC(=O)[C@@H]1C[C@H](c2ccccc2)C(=O)O1	1
NC(=O)[C@@H]1C[C@@H](c2ccccc2)C(=O)O1	0

## C3H5BF3NO3 (±2 kJ/mol)

isomer	enthalpy above the lowest of these (kJ/mol)
OB(O)[C@@H]1C[N@]1OC(F)(F)F	236
O/N=C(\CC(F)(F)F)B(O)O	124
OB(O)[N@@]1C[C@H]1OC(F)(F)F	45
OB(O)C/N=C/OC(F)(F)F	45
N=C(CB(O)O)OC(F)(F)F	0

## C11H19NO3 (±1 kJ/mol)

isomer	enthalpy above the lowest of these (kJ/mol)
O=C(O)[C@@H]1CCC[C@@H]2CCCC[C@]21NO	9
O=C(O)[C@@H]1CCC[C@H]2CCCC[C@@]21NO	5
O=C(O)[C@@H]1CCC[C@H]2CCCC[C@]21NO	1
O=C(O)[C@@H]1CCC[C@@H]2CCCC[C@@]21NO	0

## C12H12F2 (±1 kJ/mol)

isomer	enthalpy above the lowest of these (kJ/mol)
Cc1ccc(/C=C\C=C/C(F)F)cc1	19
Cc1ccc(/C=C\C=C\C(F)F)cc1	10
Cc1ccc(/C=C/C=C\C(F)F)cc1	8
Cc1ccc(/C=C/C=C/C(F)F)cc1	0